**Enthalpies of isomers of C15H20N4O2S (calculated, gas phase, 298.15 K, ±4 kJ/mol)**

isomer: ΔH relative to the lowest isomer listed (kJ/mol)
C#C[C@@H](C(=O)c1nnc[nH]1)[C@@]1(S)CCCCCC[C@@H]1C(N)=O: 327.0
NS(=O)(=O)[C@H]1CC[C@@H](CCc2cccc3cnnnc23)CC1: 251.4
CC(=O)N[C@@]1(N)C[C@@H](C(=O)Nc2cccc3c2SCC3)CN1: 0.0